Computed positions (Å), relaxed molecules. Atoms in the order of the SMILES, hydrogens last

Positions:
N1 1.242 1.041 -2.720
C2 1.278 0.579 -1.662
C3 1.320 -0.029 -0.327
C4 -0.049 -0.407 0.177
C5 -0.534 -1.634 0.029
O6 -0.936 -2.705 -0.096
C7 -0.878 0.609 0.818
O8 -0.519 1.741 1.009
O9 -2.088 0.134 1.178
H10 1.744 0.694 0.367
H11 1.982 -0.893 -0.360
H12 -2.561 0.868 1.589

SMILES: N#CCC(=C=O)C(=O)O


Positions:
N1 1.165 0.268 -3.637
C2 2.466 0.027 -3.338
O3 3.329 -0.077 -4.187
C4 2.788 -0.077 -1.850
C5 1.630 -0.426 -0.971
C6 1.036 0.450 -0.149
C7 -0.121 0.206 0.716
C8 -0.695 1.275 1.407
C9 -1.803 1.104 2.226
C10 -2.372 -0.159 2.386
N11 -3.518 -0.335 3.159
C12 -1.802 -1.239 1.703
C13 -0.698 -1.058 0.888
H14 0.482 0.383 -2.913
H15 0.913 0.401 -4.599
H16 3.589 -0.810 -1.772
H17 3.208 0.888 -1.559
H18 1.253 -1.440 -1.047
H19 1.437 1.459 -0.110
H20 -0.266 2.263 1.302
H21 -2.231 1.953 2.742
H22 -3.640 -1.268 3.518
H23 -3.643 0.356 3.880
H24 -2.229 -2.227 1.819
H25 -0.278 -1.918 0.385

SMILES: NC(=O)C/C=C/c1ccc(N)cc1